## Fish cut from different solids and heated, 1.5 ps at each temperature, calculated

cut from	atoms	300 K	700 K	1100 K	1600 K	2200 K
lithium fluoride	Li18F18	loses its shape without heat	loses its shape without heat	loses its shape without heat	loses its shape without heat	loses its shape without heat
gallium nitride	Ga13N13	bends but holds	bends but holds	bends but holds	bends but holds	bends but holds
potassium bromide	K20Br20	bends but holds	bends but holds	bends but holds	loses its order	loses its order
gold	Au48	loses its shape without heat	loses its shape without heat	loses its shape without heat	loses its shape without heat	loses its shape without heat
silicon carbide	C22H54Si18	holds its shape	holds its shape	holds its shape	holds its shape	holds its shape
zinc sulfide	Zn12S12	loses a piece	loses a piece	loses a piece	loses a piece	loses a piece
germanium	Ge39H52	holds its shape	holds its shape	holds its shape	holds its shape	loses a piece
magnesium oxide	Mg20O20	bends but holds	bends but holds	bends but holds	bends but holds	rearranges
diamond	C41H48	holds its shape	holds its shape	holds its shape	holds its shape	holds its shape
silicon	H46Si41	holds its shape	holds its shape	holds its shape	holds its shape	holds its shape
table salt	Na20Cl20	bends but holds	bends but holds	rearranges	loses its order	loses its order and sheds a piece
silver	Ag46	loses its shape without heat	loses its shape without heat	loses its shape without heat	loses its shape without heat	loses its shape without heat
copper	Cu44	loses its shape without heat	loses its shape without heat	loses its shape without heat	loses its shape without heat	loses its shape without heat
zinc oxide	Zn13O13	bends but holds	bends but holds	bends but holds	rearranges	rearranges
silver chloride	Ag23Cl23	loses its shape without heat	loses its shape without heat	loses its shape without heat	loses its shape without heat	loses its shape without heat
copper chloride	Cu12Cl12	loses its shape without heat	loses its shape without heat	loses its shape without heat	loses its shape without heat	loses its shape without heat
calcium oxide	Ca21O21	holds its shape	holds its shape	holds its shape	holds its shape	rearranges

## Mushroom cut from copper, Cu30, heated, 1.5 ps at each temperature

| temperature (K) | bonds left from before heating | pieces | outcome |
| --- | --- | --- | --- |
| 300 | 97% | 1 | bends but holds |
| 700 | 92% | 1 | bends but holds |
| 1100 | 79% | 1 | rearranges |
| 1600 | 55% | 1 | loses its order and draws into a ball |
| 2200 | 45% | 1 | loses its order and draws into a ball |

Relaxed (Å):
Cu -3.65 -2.93 6.35
Cu -3.48 -1.80 8.58
Cu -3.63 -0.41 6.58
Cu -4.03 0.68 8.68
Cu -1.49 -3.95 5.74
Cu -1.77 -3.55 8.30
Cu -2.35 -1.86 1.77
Cu -2.30 -1.93 4.29
Cu -1.65 -1.80 6.74
Cu -1.73 -1.83 10.32
Cu -1.55 0.09 0.46
Cu -1.57 0.12 2.83
Cu -1.90 0.37 5.12
Cu -1.78 -0.06 8.66
Cu -2.29 1.65 7.12
Cu 0.49 -3.46 7.12
Cu -0.23 -1.89 0.46
Cu -0.22 -1.92 2.83
Cu 0.12 -2.18 5.12
Cu -0.02 -1.75 8.67
Cu 0.57 0.06 1.77
Cu 0.51 0.12 4.30
Cu -0.14 -0.01 6.74
Cu -0.07 0.02 10.33
Cu -0.03 1.74 8.30
Cu -0.30 2.14 5.74
Cu 2.23 -2.49 8.69
Cu 1.84 -1.40 6.59
Cu 1.68 -0.01 8.58
Cu 1.86 1.12 6.35

## Ring cut from lithium fluoride, Li22F22

Root-mean-square spreads of the atoms along three axes (Å): as cut 5.0 × 4.8 × 0.5, relaxed 4.2 × 1.9 × 1.1

Energy released: 36.1 eV, ±2%

## Rocket cut from diamond, C36H46, heated, 1.5 ps at each temperature

temperature (K),bonds left from before heating,pieces,outcome
300,100%,1,holds its shape
700,100%,1,holds its shape
1100,100%,1,holds its shape
1600,100%,1,holds its shape
2200,100%,1,holds its shape